Tautomers (computed, gas phase, 298.15 K, ±0.6 kcal/mol)

tautomer A: tautomer B, ΔH (A to B) (kcal/mol), ΔG (A to B) (kcal/mol), B at equilibrium (%)
CC(=O)NN1CCC(Cc2ccccc2)CC1: CC(O)=NN1CCC(Cc2ccccc2)CC1, 5.2, 6.1, <1
CC(=O)NN1CCC(Cc2ccccc2)CC1: C=C(O)NN1CCC(Cc2ccccc2)CC1, 25.5, 26.5, <1
CC(=O)NN1CCC(N)CC1: CC(O)=NN1CCC(N)CC1, 4.4, 5.2, <1
CC(=O)NN1CCC(N)CC1: C=C(O)NN1CCC(N)CC1, 21.3, 22.3, <1